## Reaction energies, computed (isolated molecules, 298.15 K, machine-learned potential, ±0.03 eV)

reaction	type	reaction enthalpy (eV)	Gibbs energy of reaction (eV)
CCc1cccc(C=CCC(F)(F)F)c1 + water (O) = CCc1cccc(CC(O)CC(F)(F)F)c1	addition of water to the C=C bond	-0.383	0.139
CCc1cccc(C=CCC(F)(F)F)c1 + hydrogen chloride (Cl) = CCc1cccc(C(Cl)CCC(F)(F)F)c1	addition of hydrogen chloride to the C=C bond	-0.549	-0.057
CCc1cccc(C=CCC(F)(F)F)c1 + chlorine (ClCl) = CCc1cccc(C=CC(Cl)C(F)(F)F)c1 + hydrogen chloride (Cl)	chlorination of a saturated carbon	-1.079	-1.042
CCc1cccc(C=CCC(F)(F)F)c1 + water (O) = CCc1cccc(C(O)CCC(F)(F)F)c1	addition of water to the C=C bond	-0.385	0.116
CCc1cccc(C=CCC(F)(F)F)c1 + nitric acid (O[N+](=O)[O-]) = CCc1cccc(C=CCC(F)(F)F)c1[N+](=O)[O-] + water (O)	nitration of the aromatic ring with nitric acid	-1.146	-1.066
CCc1cccc(C=CCC(F)(F)F)c1 + 1,3-butadiene (C=CC=C) = CCc1cccc(C2CC=CCC2CC(F)(F)F)c1	Diels-Alder reaction with 1,3-butadiene	-1.628	-0.951
CCc1cccc(C=CCC(F)(F)F)c1 + hydrogen bromide (Br) = CCc1cccc(CC(Br)CC(F)(F)F)c1	addition of hydrogen bromide to the C=C bond	-0.573	-0.068
CCc1cccc(C=CCC(F)(F)F)c1 + methane (C) = CC(F)(F)F + CC=Cc1cccc(CC)c1	exchange of groups with methane	0.044	-0.045
CCc1cccc(C=CCC2CC2)c1 + hydrogen bromide (Br) = CCc1cccc(CC(Br)CC2CC2)c1	addition of hydrogen bromide to the C=C bond	-0.719	-0.218
CCc1cccc(C=CCC2CC2)c1 + 1,3-butadiene (C=CC=C) = CCc1cccc(C2CC=CCC2CC2CC2)c1	Diels-Alder reaction with 1,3-butadiene	-1.630	-0.956
CCc1cccc(C=CCC2CC2)c1 + chlorine (ClCl) = CCc1cccc(C=CC(Cl)C2CC2)c1 + hydrogen chloride (Cl)	chlorination of a saturated carbon	-1.346	-1.311
CCc1cccc(C=CCC2CC2)c1 + hydrogen ([H][H]) = CCCCC=Cc1cccc(CC)c1	opening of the three-membered ring with hydrogen	-1.563	-1.231
CCc1cccc(C=CCC2CC2)c1 + methane (C) = allylcyclopropane (C=CCC1CC1) + CCc1cccc(C)c1	exchange of groups with methane	0.312	0.182
CCc1cccc(C=CCC2CC2)c1 + water (O) = CCc1cccc(CC(O)CC2CC2)c1	addition of water to the C=C bond	-0.406	0.107
CCc1cccc(C=CCC2CC2)c1 + hydrogen chloride (Cl) = CCc1cccc(CC(Cl)CC2CC2)c1	addition of hydrogen chloride to the C=C bond	-0.630	-0.136
CCc1cccc(C=CCC2CC2)c1 + bromine (BrBr) = CCc1cccc(C(Br)C(Br)CC2CC2)c1	addition of bromine to the C=C bond	-1.174	-0.632
CCc1cccc(C=CCC=O)c1 + nitric acid (O[N+](=O)[O-]) = CCc1cccc(C=CCC=O)c1[N+](=O)[O-] + water (O)	nitration of the aromatic ring with nitric acid	-1.180	-1.094
CCc1cccc(C=CCC=O)c1 + methane (C) = CC=Cc1cccc(CC)c1 + acetaldehyde (CC=O)	exchange of groups with methane	0.060	-0.035
CCc1cccc(C=CCC=O)c1 + chlorine (ClCl) = O=CCC=Cc1cccc(CCCl)c1 + hydrogen chloride (Cl)	chlorination of a saturated carbon	-1.254	-1.227
CCc1cccc(C=CCC=O)c1 + methanol (CO) = CCc1cccc(C=CCC(O)OC)c1	addition of methanol to the carbonyl group	-0.607	-0.019
CCc1cccc(C=CCC=O)c1 + hydrogen cyanide (C#N) = CCc1cccc(C=CCC(O)C#N)c1	addition of hydrogen cyanide to the carbonyl group	-0.671	-0.155
CCc1cccc(C=CCC=O)c1 + 1,3-butadiene (C=CC=C) = CCc1cccc(C2CC=CCC2CC=O)c1	Diels-Alder reaction with 1,3-butadiene	-1.676	-0.994
CCc1cccc(C=CCC=O)c1 + hydrogen peroxide (OO) = CCc1cccc(C=CCC(=O)O)c1 + water (O)	oxidation of the C(=O)-H group with hydrogen peroxide	-3.852	-3.779
CCc1cccc(C=CCC=O)c1 + hydrogen chloride (Cl) = CCc1cccc(C(Cl)CCC=O)c1	addition of hydrogen chloride to the C=C bond	-0.613	-0.107
CCc1cccc(C=CCCN)c1 + hydrogen ([H][H]) = CCc1cccc(CCCCN)c1	hydrogenation of the C=C bond	-1.094	-0.714
CCc1cccc(C=CCCN)c1 + chlorine (ClCl) = CCc1cccc(C=CCC(N)Cl)c1 + hydrogen chloride (Cl)	chlorination of a saturated carbon	-1.589	-1.544
CCc1cccc(C=CCCN)c1 + water (O) = CCc1cccc(CC(O)CCN)c1	addition of water to the C=C bond	-0.484	0.046
CCc1cccc(C=CCCN)c1 + bromine (BrBr) = CCc1cccc(C(Br)C(Br)CCN)c1	addition of bromine to the C=C bond	-1.159	-0.619
CCc1cccc(C=CCCN)c1 + methane (C) = CCC=Cc1cccc(CC)c1 + methylamine (CN)	exchange of groups with methane	0.232	0.132
CCc1cccc(C=CCCN)c1 + nitric acid (O[N+](=O)[O-]) = CCc1cccc(C=CCCN)c1[N+](=O)[O-] + water (O)	nitration of the aromatic ring with nitric acid	-1.176	-1.088
CCc1cccc(C=CCCN)c1 + hydrogen chloride (Cl) = CCc1cccc(C(Cl)CCCN)c1	addition of hydrogen chloride to the C=C bond	-0.500	-0.031
CCc1cccc(C=CCCN)c1 + chlorine (ClCl) = CCc1cc(Cl)cc(C=CCCN)c1 + hydrogen chloride (Cl)	chlorination of the aromatic ring	-1.295	-1.270
CCc1cccc(C=CCCO)c1 + hydrogen bromide (Br) = CCc1cccc(CC(Br)CCO)c1	addition of hydrogen bromide to the C=C bond	-0.652	-0.162
CCc1cccc(C=CCCO)c1 + chlorine (ClCl) = CCc1cc(Cl)cc(C=CCCO)c1 + hydrogen chloride (Cl)	chlorination of the aromatic ring	-1.288	-1.265
CCc1cccc(C=CCCO)c1 + chlorine (ClCl) = CCc1cccc(C=CCC(O)Cl)c1 + hydrogen chloride (Cl)	chlorination of a saturated carbon	-1.506	-1.463
CCc1cccc(C=CCCO)c1 + methane (C) = ethane (CC) + Cc1cccc(C=CCCO)c1	exchange of groups with methane	0.116	0.054
CCc1cccc(C=CCCO)c1 + hydrogen chloride (Cl) = CCc1cccc(CC(Cl)CCO)c1	addition of hydrogen chloride to the C=C bond	-0.555	-0.071
CCc1cccc(C=CCCO)c1 = CCc1cccc(C=CCC=O)c1 + hydrogen ([H][H])	loss of hydrogen from the alcohol	0.805	0.407
CCc1cccc(C=CCCO)c1 + nitric acid (O[N+](=O)[O-]) = CCc1ccc([N+](=O)[O-])c(C=CCCO)c1 + water (O)	nitration of the aromatic ring with nitric acid	-1.184	-1.094
CCc1cccc(C=CCCO)c1 + nitric acid (O[N+](=O)[O-]) = CCc1cccc(C=CCCO)c1[N+](=O)[O-] + water (O)	nitration of the aromatic ring with nitric acid	-1.131	-1.046
CCc1cccc(C=CCN(C)C)c1 + methane (C) = ethane (CC) + Cc1cccc(C=CCN(C)C)c1	exchange of groups with methane	0.116	0.054
CCc1cccc(C=CCN(C)C)c1 + hydrogen chloride (Cl) = CCc1cccc(C(Cl)CCN(C)C)c1	addition of hydrogen chloride to the C=C bond	-0.588	-0.083
CCc1cccc(C=CCN(C)C)c1 + 1,3-butadiene (C=CC=C) = CCc1cccc(C2CC=CCC2CN(C)C)c1	Diels-Alder reaction with 1,3-butadiene	-1.605	-0.909
CCc1cccc(C=CCN(C)C)c1 + nitric acid (O[N+](=O)[O-]) = CCc1cccc(C=CCN(C)C)c1[N+](=O)[O-] + water (O)	nitration of the aromatic ring with nitric acid	-1.160	-1.085
CCc1cccc(C=CCN(C)C)c1 + bromine (BrBr) = CCc1cccc(C(Br)C(Br)CN(C)C)c1	addition of bromine to the C=C bond	-1.081	-0.539
CCc1cccc(C=CCN(C)C)c1 + chlorine (ClCl) = CCc1cc(Cl)cc(C=CCN(C)C)c1 + hydrogen chloride (Cl)	chlorination of the aromatic ring	-1.290	-1.264
CCc1cccc(C=CCN(C)C)c1 + water (O) = CCc1cccc(CC(O)CN(C)C)c1	addition of water to the C=C bond	-0.443	0.088
CCc1cccc(C=CCN(C)C)c1 + hydrogen bromide (Br) = CCc1cccc(CC(Br)CN(C)C)c1	addition of hydrogen bromide to the C=C bond	-0.672	-0.159
CCc1cccc(C=CCN)c1 + water (O) = CCc1cccc(C(O)CCN)c1	addition of water to the C=C bond	-0.438	0.110
CCc1cccc(C=CCN)c1 + bromine (BrBr) = CCc1cccc(C(Br)C(Br)CN)c1	addition of bromine to the C=C bond	-1.190	-0.653
CCc1cccc(C=CCN)c1 + hydrogen bromide (Br) = CCc1cccc(CC(Br)CN)c1	addition of hydrogen bromide to the C=C bond	-0.727	-0.230
CCc1cccc(C=CCN)c1 + chlorine (ClCl) = CC(Cl)c1cccc(C=CCN)c1 + hydrogen chloride (Cl)	chlorination of a saturated carbon	-1.309	-1.268
CCc1cccc(C=CCN)c1 + nitric acid (O[N+](=O)[O-]) = CCc1cc(C=CCN)cc([N+](=O)[O-])c1 + water (O)	nitration of the aromatic ring with nitric acid	-1.351	-1.287
CCc1cccc(C=CCN)c1 + methane (C) = C=Cc1cccc(CC)c1 + ethylamine (CCN)	exchange of groups with methane	0.215	0.129
CCc1cccc(C=CCN)c1 + 1,3-butadiene (C=CC=C) = CCc1cccc(C2CC=CCC2CN)c1	Diels-Alder reaction with 1,3-butadiene	-1.613	-0.938
CCc1cccc(C=CCN)c1 + hydrogen bromide (Br) = CCc1cccc(C(Br)CCN)c1	addition of hydrogen bromide to the C=C bond	-0.669	-0.177
CCc1cccc(C=CCS(C)(=O)=O)c1 + nitric acid (O[N+](=O)[O-]) = CCc1cccc(C=CCS(C)(=O)=O)c1[N+](=O)[O-] + water (O)	nitration of the aromatic ring with nitric acid	-1.177	-1.085
CCc1cccc(C=CCS(C)(=O)=O)c1 + chlorine (ClCl) = CC(Cl)c1cccc(C=CCS(C)(=O)=O)c1 + hydrogen chloride (Cl)	chlorination of a saturated carbon	-1.298	-1.256
CCc1cccc(C=CCS(C)(=O)=O)c1 + water (O) = CCc1cccc(C(O)CCS(C)(=O)=O)c1	addition of water to the C=C bond	-0.331	0.174
CCc1cccc(C=CCS(C)(=O)=O)c1 + water (O) = CCc1cccc(CC(O)CS(C)(=O)=O)c1	addition of water to the C=C bond	-0.441	0.088
CCc1cccc(C=CCS(C)(=O)=O)c1 + bromine (BrBr) = CCc1cccc(C(Br)C(Br)CS(C)(=O)=O)c1	addition of bromine to the C=C bond	-0.977	-0.430
CCc1cccc(C=CCS(C)(=O)=O)c1 + methane (C) = ethane (CC) + Cc1cccc(C=CCS(C)(=O)=O)c1	exchange of groups with methane	0.115	0.050
CCc1cccc(C=CCS(C)(=O)=O)c1 + hydrogen bromide (Br) = CCc1cccc(CC(Br)CS(C)(=O)=O)c1	addition of hydrogen bromide to the C=C bond	-0.560	-0.045
CCc1cccc(C=CCS(C)(=O)=O)c1 + hydrogen chloride (Cl) = CCc1cccc(C(Cl)CCS(C)(=O)=O)c1	addition of hydrogen chloride to the C=C bond	-0.533	-0.031
CCc1cccc(C=CCS)c1 + chlorine (ClCl) = CCc1cc(C=CCS)ccc1Cl + hydrogen chloride (Cl)	chlorination of the aromatic ring	-1.301	-1.259
CCc1cccc(C=CCS)c1 + nitric acid (O[N+](=O)[O-]) = CCc1ccc([N+](=O)[O-])c(C=CCS)c1 + water (O)	nitration of the aromatic ring with nitric acid	-1.203	-1.129
CCc1cccc(C=CCS)c1 + hydrogen chloride (Cl) = CCc1cccc(CC(Cl)CS)c1	addition of hydrogen chloride to the C=C bond	-0.616	-0.110
CCc1cccc(C=CCS)c1 + water (O) = CCc1cccc(C(O)CCS)c1	addition of water to the C=C bond	-0.345	0.165
CCc1cccc(C=CCS)c1 + hydrogen bromide (Br) = CCc1cccc(C(Br)CCS)c1	addition of hydrogen bromide to the C=C bond	-0.642	-0.142
CCc1cccc(C=CCS)c1 + bromine (BrBr) = CCc1cccc(C(Br)C(Br)CS)c1	addition of bromine to the C=C bond	-1.110	-0.566
CCc1cccc(C=CCS)c1 + chlorine (ClCl) = CCc1ccc(Cl)c(C=CCS)c1 + hydrogen chloride (Cl)	chlorination of the aromatic ring	-1.261	-1.233
CCc1cccc(C=CCS)c1 + methane (C) = C=CCS + CCc1cccc(C)c1	exchange of groups with methane	0.318	0.197
CN(C)CC=Cc1cccc(Br)c1 + water (O) = CN(C)CCC(O)c1cccc(Br)c1	addition of water to the C=C bond	-0.471	0.068
CN(C)CC=Cc1cccc(Br)c1 + chlorine (ClCl) = CN(C)CC=Cc1cc(Cl)cc(Br)c1 + hydrogen chloride (Cl)	chlorination of the aromatic ring	-1.249	-1.221
CN(C)CC=Cc1cccc(Br)c1 + hydrogen chloride (Cl) = CN(C)CC(Cl)Cc1cccc(Br)c1	addition of hydrogen chloride to the C=C bond	-0.614	-0.103
CN(C)CC=Cc1cccc(Br)c1 + hydrogen chloride (Cl) = CN(C)CCC(Cl)c1cccc(Br)c1	addition of hydrogen chloride to the C=C bond	-0.580	-0.077
CN(C)CC=Cc1cccc(Br)c1 + chlorine (ClCl) = CN(C)C(Cl)C=Cc1cccc(Br)c1 + hydrogen chloride (Cl)	chlorination of a saturated carbon	-1.498	-1.465
CN(C)CC=Cc1cccc(Br)c1 + hydrogen ([H][H]) = CN(C)CCCc1cccc(Br)c1	hydrogenation of the C=C bond	-1.188	-0.776
CN(C)CC=Cc1cccc(Br)c1 + methane (C) = CC=Cc1cccc(Br)c1 + trimethylamine (CN(C)C)	exchange of groups with methane	0.165	0.085
CN(C)CC=Cc1cccc(Br)c1 + bromine (BrBr) = CN(C)CC(Br)C(Br)c1cccc(Br)c1	addition of bromine to the C=C bond	-1.123	-0.573
CN(C)CC=Cc1cccc(C(=O)O)c1 + methane (C) = C=CCN(C)C + Cc1cccc(C(=O)O)c1	exchange of groups with methane	0.312	0.178
CN(C)CC=Cc1cccc(C(=O)O)c1 + hydrogen chloride (Cl) = CN(C)CC(Cl)Cc1cccc(C(=O)O)c1	addition of hydrogen chloride to the C=C bond	-0.564	-0.073
CN(C)CC=Cc1cccc(C(=O)O)c1 + chlorine (ClCl) = CN(C)CC=Cc1ccc(Cl)c(C(=O)O)c1 + hydrogen chloride (Cl)	chlorination of the aromatic ring	-1.032	-1.006
CN(C)CC=Cc1cccc(C(=O)O)c1 + hydrogen chloride (Cl) = CN(C)CCC(Cl)c1cccc(C(=O)O)c1	addition of hydrogen chloride to the C=C bond	-0.579	-0.079
CN(C)CC=Cc1cccc(C(=O)O)c1 + hydrogen bromide (Br) = CN(C)CC(Br)Cc1cccc(C(=O)O)c1	addition of hydrogen bromide to the C=C bond	-0.661	-0.163
CN(C)CC=Cc1cccc(C(=O)O)c1 + methylamine (CN) = CNC(=O)c1cccc(C=CCN(C)C)c1 + water (O)	condensation of the acid with methylamine	-0.244	-0.215
CN(C)CC=Cc1cccc(C(=O)O)c1 + water (O) = CN(C)CC(O)Cc1cccc(C(=O)O)c1	addition of water to the C=C bond	-0.461	0.062
CN(C)CC=Cc1cccc(C(=O)O)c1 + chlorine (ClCl) = CN(CCl)CC=Cc1cccc(C(=O)O)c1 + hydrogen chloride (Cl)	chlorination of a saturated carbon	-1.492	-1.462
CN(C)CC=Cc1cccc(C(C)(C)C)c1 + hydrogen bromide (Br) = CN(C)CCC(Br)c1cccc(C(C)(C)C)c1	addition of hydrogen bromide to the C=C bond	-0.681	-0.182
CN(C)CC=Cc1cccc(C(C)(C)C)c1 + hydrogen chloride (Cl) = CN(C)CCC(Cl)c1cccc(C(C)(C)C)c1	addition of hydrogen chloride to the C=C bond	-0.595	-0.092
CN(C)CC=Cc1cccc(C(C)(C)C)c1 + nitric acid (O[N+](=O)[O-]) = CN(C)CC=Cc1ccc([N+](=O)[O-])c(C(C)(C)C)c1 + water (O)	nitration of the aromatic ring with nitric acid	-1.042	-0.972
CN(C)CC=Cc1cccc(C(C)(C)C)c1 + chlorine (ClCl) = CN(CCl)CC=Cc1cccc(C(C)(C)C)c1 + hydrogen chloride (Cl)	chlorination of a saturated carbon	-1.516	-1.474
CN(C)CC=Cc1cccc(C(C)(C)C)c1 + hydrogen ([H][H]) = CN(C)CCCc1cccc(C(C)(C)C)c1	hydrogenation of the C=C bond	-1.152	-0.744
CN(C)CC=Cc1cccc(C(C)(C)C)c1 + nitric acid (O[N+](=O)[O-]) = CN(C)CC=Cc1cc(C(C)(C)C)ccc1[N+](=O)[O-] + water (O)	nitration of the aromatic ring with nitric acid	-1.222	-1.145
CN(C)CC=Cc1cccc(C(C)(C)C)c1 + water (O) = CN(C)CCC(O)c1cccc(C(C)(C)C)c1	addition of water to the C=C bond	-0.465	0.093
CN(C)CC=Cc1cccc(C(C)(C)C)c1 + water (O) = CN(C)CC(O)Cc1cccc(C(C)(C)C)c1	addition of water to the C=C bond	-0.444	0.085